# Calculated enthalpies of isomers of C9H13NO3 (isolated molecules, 298.15 K, ±0.01 eV)

isomer: enthalpy above the lowest of these (eV)
- C=C[C@@H](C=O)OC/C=C/NC(C)=O: 0.159
- C=C[C@@H](C=O)OC/C=C\NC(C)=O: 0.000